# Computed vibrations (gas phase, harmonic)

## C=CCCC(=O)[C@@H](O)CO, C7H12O3

Harmonic vibrations (cm^-1): 40, 55, 79, 108, 125, 192, 202, 270, 341, 356, 388, 436, 466, 485, 536, 611, 671, 730, 794, 871, 905, 930, 939, 981, 1018, 1028, 1038, 1081, 1097, 1157, 1176, 1202, 1240, 1257, 1280, 1318, 1351, 1365, 1382, 1398, 1426, 1450, 1458, 1460, 1487, 1511, 1693, 1765, 2986, 3032, 3043, 3052, 3077, 3102, 3115, 3141, 3162, 3235, 3699, 3811
Zero-point energy: 116.7 kcal/mol
Entropy at 298.15 K (vibrations below 60 cm^-1 counted as 60): 439.0 J/(mol K)
Rotational constants (GHz): 2.692, 0.653, 0.602

## NC(=O)c1ccc(O)cc1, C7H7NO2

Harmonic vibrations (cm^-1): 64, 106, 194, 281, 346, 363, 394, 399, 421, 482, 515, 550, 587, 647, 705, 724, 778, 829, 847, 858, 968, 986, 1031, 1094, 1125, 1151, 1189, 1200, 1298, 1330, 1367, 1384, 1468, 1556, 1628, 1642, 1664, 1755, 3173, 3188, 3212, 3214, 3597, 3728, 3839
Zero-point energy: 82.7 kcal/mol
Entropy at 298.15 K (vibrations below 60 cm^-1 counted as 60): 382.3 J/(mol K)
Rotational constants (GHz): 3.822, 0.794, 0.663

## C1OC[C@@H]2CC[C@@H]2S1, C6H10OS

Harmonic vibrations (cm^-1): 128, 180, 275, 316, 370, 396, 460, 608, 678, 714, 735, 758, 887, 904, 922, 940, 972, 992, 1037, 1068, 1094, 1137, 1171, 1200, 1233, 1252, 1266, 1268, 1275, 1302, 1338, 1346, 1374, 1412, 1479, 1482, 1497, 1502, 2982, 3007, 3043, 3063, 3081, 3090, 3098, 3125, 3132, 3143
Zero-point energy: 96.8 kcal/mol
Entropy at 298.15 K (vibrations below 60 cm^-1 counted as 60): 346.6 J/(mol K)
Rotational constants (GHz): 2.555, 1.940, 1.298